**Isomers (computed, gas phase, 298.15 K)**

C13H13ClN3O3P (±0.3 kcal/mol)

isomer: relative enthalpy (kcal/mol)
CP(C)/C(=N/O)c1[nH]c(C(=O)Oc2ccccc2)nc1Cl: 0.0
CP(C)/C(=N\O)c1[nH]c(C(=O)Oc2ccccc2)nc1Cl: 2.6

C11H13NO4 (±0.7 kcal/mol)

CC(=O)NCOC(=O)OCc1ccccc1: 0.0
N[C@H](Cc1ccccc1)C(=O)OCC(=O)O: 2.5
COC(=O)c1cccc(OCNC(C)=O)c1: 8.9
COc1ccc(CC(=O)[C@H](O)C(N)=O)cc1: 14.2
COCC(=O)Nc1cccc(C(=O)OC)c1: 14.6
CC(=O)CCOC(=O)OCc1ccncc1: 17.9
COCCC(=O)OC(=O)Cc1ccncc1: 26.6
CC(=O)OCOC(=N)COc1ccccc1: 28.1
CC(=O)ON[C@H](Cc1ccccc1)C(=O)O: 31.2
O=C(CCc1ccccc1)C[C@H](O)[N+](=O)[O-]: 76.0
COC(=O)[C@H](Cc1ccc(OC)cc1)N=O: 79.4
O=CC[C@H](CO)Cc1ccc([N+](=O)[O-])cc1: 86.5

C15H18F3N3O2S (±0.3 kcal/mol)

C[C@H]([C@H]1Cc2ncnc(C(F)(F)F)c2S1)N1CCC[C@@H](C(=O)O)C1: 0.0
C[C@H]([C@H]1Cc2ncnc(C(F)(F)F)c2S1)N1CCC[C@H](C(=O)O)C1: 0.2
C[C@H]([C@@H]1Cc2ncnc(C(F)(F)F)c2S1)N1CCC[C@@H](C(=O)O)C1: 0.9
C[C@H]([C@@H]1Cc2ncnc(C(F)(F)F)c2S1)N1CCC[C@H](C(=O)O)C1: 1.4

C7H7NO2 (±0.2 kcal/mol)

C#CC/C=C/C(=C)[N+](=O)[O-]: 0.0
C#CC/C=C\C(=C)[N+](=O)[O-]: 1.1

C18H31NOS (±0.3 kcal/mol)

C1CC[C@H]2OC[C@H](C[C@H]3NCCS3)C[C@@]23CCCC[C@H]3C1: 0.0
C1CC[C@H]2OC[C@H](C[C@@H]3NCCS3)C[C@@]23CCCC[C@H]3C1: 0.7
C1CC[C@H]2OC[C@H](C[C@H]3NCCS3)C[C@]23CCCC[C@@H]3C1: 2.3
C1CC[C@H]2OC[C@H](C[C@@H]3NCCS3)C[C@]23CCCC[C@H]3C1: 6.9

C14H18ClF2N3O2 (±0.3 kcal/mol)

CC(=O)N[C@H]1[C@@H](Cl)c2cc(NN)c(C(F)F)cc2[C@@H]1CCO: 0.0
CC(=O)N[C@H]1[C@@H](CCO)c2cc(C(F)F)c(NN)cc2[C@H]1Cl: 4.1
CC(=O)N[C@H]1[C@H](Cl)c2cc(NN)c(C(F)F)cc2[C@H]1CCO: 4.8
CC(=O)N[C@@H]1[C@@H](CCO)c2cc(C(F)F)c(NN)cc2[C@H]1Cl: 5.2